## Calculated proton affinities of COCNc1cccc(C(=O)O)c1 (gas phase, 298.15 K, ±2 kJ/mol)

ion formed	atom	proton affinity (kJ/mol)
COC[NH2+]c1cccc(C(=O)O)c1	N	895
COCNc1cccc(C(O)=[OH+])c1	O	855